**Proton affinities (calculated, isolated molecules, 298.15 K, ±0.5 kcal/mol)**

CCC1CC(C)CO1:

ion formed,atom,proton affinity (kcal/mol)
CCC1CC(C)C[OH+]1,O,203.4

CCC1CC(Cl)CO1:

ion formed,atom,proton affinity (kcal/mol)
CCC1CC(Cl)C[OH+]1,O,197.0

CCC1CC(S)CO1:

ion formed,atom,proton affinity (kcal/mol)
CCC1CC(S)C[OH+]1,O,198.3
CCC1CC([SH2+])CO1,S,194.0

CCC1COC(Br)C1:

ion formed,atom,proton affinity (kcal/mol)
CCC1C[OH+]C(Br)C1,O,189.8